Enthalpies of isomers of C14H25N5O3, calculated (isolated molecules, 298.15 K, from a machine-learned potential, ±4 kJ/mol)

isomer	enthalpy above the lowest of these (kJ/mol)
COc1nnoc1N(CN(C)C)[C@H]1CCCC[C@@H]1NC(C)=O	0
CCNN(CNc1ccc(NO)cc1CO)[C@H]1CNO[C@@H]1C	244